**Conformers (computed, gas phase, atoms numbered as in the SMILES, hydrogens last, from a machine-learned potential, ±0.004 eV)**

**CC(=O)NCCc1ccncc1**

conformer: shape | relative energy (eV)
- 1: C1-C2-N4-C5 -174°; C2-N4-C5-C6 73°; N4-C5-C6-C7 58°; C5-C6-C7-C8 -98° | 0.000
- 2: C1-C2-N4-C5 -177°; C2-N4-C5-C6 76°; N4-C5-C6-C7 58°; C5-C6-C7-C8 80° | 0.001
- 3: C1-C2-N4-C5 -178°; C2-N4-C5-C6 77°; N4-C5-C6-C7 -175°; C5-C6-C7-C8 -97° | 0.029
- 4: C1-C2-N4-C5 -180°; C2-N4-C5-C6 80°; N4-C5-C6-C7 -174°; C5-C6-C7-C8 -100° | 0.031

**N#CC[C@H](F)Cc1ccc(C(F)(F)F)cc1**

- 1: C2-C3-C4-F5 -180°; C3-C4-C6-C7 50°; C4-C6-C7-C8 -103°; C9-C10-C11-F12 -33° | 0.000
- 2: C2-C3-C4-F5 -174°; C3-C4-C6-C7 -177°; C4-C6-C7-C8 -82°; C9-C10-C11-F12 -27° | 0.045
- 3: C2-C3-C4-F5 67°; C3-C4-C6-C7 -176°; C4-C6-C7-C8 -83°; C9-C10-C11-F12 -144° | 0.070
- 4: C2-C3-C4-F5 -64°; C3-C4-C6-C7 -66°; C4-C6-C7-C8 -72°; C9-C10-C11-F12 -86° | 0.078
- 5: C2-C3-C4-F5 -64°; C3-C4-C6-C7 -67°; C4-C6-C7-C8 -71°; C9-C10-C11-F12 -29° | 0.079